## Computed bond lengths and angles (gas phase, atoms numbered as in the SMILES, hydrogens last)

### Cc1ccccc1O[C@H]1CC[C@]1(C[C@@H](C)O)[N+](=O)[O-]

bond: length (Å)
C1-C2: 1.499
C2:C3: 1.388
C3:C4: 1.394
C4:C5: 1.385
C5:C6: 1.395
C6:C7: 1.389
C7-O8: 1.373
O8-C9: 1.398
C9-C10: 1.528
C10-C11: 1.545
C11-C12: 1.543
C12-C13: 1.514
C13-C14: 1.529
C14-C15: 1.518
C14-O16: 1.418
C12-N17: 1.512
N17=O18: 1.224
N17-O19: 1.222
C7:C2: 1.401
C12-C9: 1.563

angle: value (degrees)
C1-C2-C3: 122.1
C1-C2-C7: 120.0
C3-C2-C7: 118.0
C2-C3-C4: 121.6
C3-C4-C5: 119.4
C4-C5-C6: 120.3
C5-C6-C7: 119.4
C6-C7-O8: 124.0
C6-C7-C2: 121.3
O8-C7-C2: 114.7
C7-O8-C9: 118.1
O8-C9-C10: 113.8
O8-C9-C12: 118.1
C10-C9-C12: 88.6

### Cc1ccccc1O[C@H]1CC[C@@]1(C[C@H](C)O)[N+](=O)[O-]

bond: length (Å)
C1-C2: 1.500
C2:C3: 1.388
C3:C4: 1.394
C4:C5: 1.385
C5:C6: 1.394
C6:C7: 1.388
C7-O8: 1.372
O8-C9: 1.400
C9-C10: 1.538
C10-C11: 1.544
C11-C12: 1.540
C12-C13: 1.520
C13-C14: 1.530
C14-C15: 1.513
C14-O16: 1.418
C12-N17: 1.513
N17=O18: 1.220
N17-O19: 1.222
C7:C2: 1.401
C12-C9: 1.556

angle: value (degrees)
C1-C2-C3: 122.3
C1-C2-C7: 119.9
C3-C2-C7: 117.8
C2-C3-C4: 121.6
C3-C4-C5: 119.5
C4-C5-C6: 120.3
C5-C6-C7: 119.3
C6-C7-O8: 123.7
C6-C7-C2: 121.6
O8-C7-C2: 114.7
C7-O8-C9: 117.8
O8-C9-C10: 119.4
O8-C9-C12: 114.2
C10-C9-C12: 89.3

### Cc1ccccc1O[C@H]1CC[C@@]1(C[C@@H](C)O)[N+](=O)[O-]

bond: length (Å)
C1-C2: 1.499
C2:C3: 1.388
C3:C4: 1.394
C4:C5: 1.385
C5:C6: 1.395
C6:C7: 1.389
C7-O8: 1.369
O8-C9: 1.407
C9-C10: 1.546
C10-C11: 1.548
C11-C12: 1.538
C12-C13: 1.524
C13-C14: 1.530
C14-C15: 1.512
C14-O16: 1.421
C12-N17: 1.497
N17=O18: 1.217
N17-O19: 1.226
C7:C2: 1.401
C12-C9: 1.541

angle: value (degrees)
C1-C2-C3: 122.4
C1-C2-C7: 119.8
C3-C2-C7: 117.9
C2-C3-C4: 121.6
C3-C4-C5: 119.5
C4-C5-C6: 120.3
C5-C6-C7: 119.4
C6-C7-O8: 123.9
C6-C7-C2: 121.4
O8-C7-C2: 114.8
C7-O8-C9: 117.3
O8-C9-C10: 111.8
O8-C9-C12: 108.1
C10-C9-C12: 87.5

### Cc1ccccc1O[C@H]1CC[C@H]2SCCC[C@]2(Cl)[C@H]1Cl

bond: length (Å)
C1-C2: 1.499
C2:C3: 1.387
C3:C4: 1.394
C4:C5: 1.385
C5:C6: 1.395
C6:C7: 1.390
C7-O8: 1.366
O8-C9: 1.411
C9-C10: 1.526
C10-C11: 1.522
C11-C12: 1.523
C12-S13: 1.816
S13-C14: 1.813
C14-C15: 1.518
C15-C16: 1.530
C16-C17: 1.542
C17-Cl18: 1.799
C17-C19: 1.539
C19-Cl20: 1.782
C7:C2: 1.403
C19-C9: 1.525
C17-C12: 1.536

angle: value (degrees)
C1-C2-C3: 122.3
C1-C2-C7: 119.6
C3-C2-C7: 118.1
C2-C3-C4: 121.6
C3-C4-C5: 119.3
C4-C5-C6: 120.4
C5-C6-C7: 119.5
C6-C7-O8: 124.8
C6-C7-C2: 121.0
O8-C7-C2: 114.2
C7-O8-C9: 118.8
O8-C9-C10: 111.4
O8-C9-C19: 109.0
C10-C9-C19: 109.5